Calculated conformers (isolated molecules, atoms numbered as in the SMILES, hydrogens last, machine-learned potential, ±0.4 kJ/mol)

O=CC1(/N=C/c2ccc3nsnc3n2)CCCCCC1

| conformer | shape | energy above the lowest (kJ/mol) |
| --- | --- | --- |
| 1 | O1-C2-C3-N4 110°; C2-C3-N4-C5 -40°; N4-C5-C6-C7 -1° | 0.0 |
| 2 | O1-C2-C3-N4 123°; C2-C3-N4-C5 -178°; N4-C5-C6-C7 -3° | 0.7 |
| 3 | O1-C2-C3-N4 131°; C2-C3-N4-C5 80°; N4-C5-C6-C7 -1° | 2.1 |
| 4 | O1-C2-C3-N4 -102°; C2-C3-N4-C5 45°; N4-C5-C6-C7 3° | 5.1 |
| 5 | O1-C2-C3-N4 116°; C2-C3-N4-C5 -176°; N4-C5-C6-C7 -4° | 6.0 |

O=CC1(/N=C\c2ccc3nsnc3n2)CCCCCC1

| conformer | shape | energy above the lowest (kJ/mol) |
| --- | --- | --- |
| 1 | O1-C2-C3-N4 39°; C2-C3-N4-C5 42°; N4-C5-C6-C7 -164° | 0.0 |
| 2 | O1-C2-C3-N4 -170°; C2-C3-N4-C5 70°; N4-C5-C6-C7 148° | 4.3 |
| 3 | O1-C2-C3-N4 -134°; C2-C3-N4-C5 163°; N4-C5-C6-C7 -139° | 5.2 |
| 4 | O1-C2-C3-N4 169°; C2-C3-N4-C5 -44°; N4-C5-C6-C7 168° | 6.9 |
| 5 | O1-C2-C3-N4 -168°; C2-C3-N4-C5 66°; N4-C5-C6-C7 143° | 10.3 |

O=C[C@@]1(/N=C/c2ccccc2)CNC[C@@H]2SCN[C@@H]21

| conformer | shape | energy above the lowest (kJ/mol) |
| --- | --- | --- |
| 1 | O1-C2-C3-N4 100°; C2-C3-N4-C5 -63°; N4-C5-C6-C7 179°; C2 on C3 axial; N4 on C3 equatorial; S16 on C15 equatorial; N18 on C19 axial | 0.0 |
| 2 | O1-C2-C3-N4 131°; C2-C3-N4-C5 -105°; N4-C5-C6-C7 -179°; C2 on C3 axial; N4 on C3 equatorial; S16 on C15 equatorial; N18 on C19 axial | 3.2 |
| 3 | O1-C2-C3-N4 -119°; C2-C3-N4-C5 51°; N4-C5-C6-C7 -179°; C2 on C3 axial; N4 on C3 equatorial; S16 on C15 equatorial; N18 on C19 axial | 4.7 |
| 4 | O1-C2-C3-N4 -130°; C2-C3-N4-C5 121°; N4-C5-C6-C7 2°; C2 on C3 axial; N4 on C3 equatorial; S16 on C15 equatorial; N18 on C19 axial | 4.7 |
| 5 | O1-C2-C3-N4 -128°; C2-C3-N4-C5 127°; N4-C5-C6-C7 -1°; C2 on C3 axial; N4 on C3 equatorial; S16 on C15 equatorial; N18 on C19 axial | 5.5 |

O=C[C@@]1(/N=C\c2ccccc2)CNC[C@@H]2SCN[C@@H]21

| conformer | shape | energy above the lowest (kJ/mol) |
| --- | --- | --- |
| 1 | O1-C2-C3-N4 121°; C2-C3-N4-C5 -85°; N4-C5-C6-C7 -112°; C2 on C3 axial; N4 on C3 equatorial; S16 on C15 equatorial; N18 on C19 axial | 0.0 |
| 2 | O1-C2-C3-N4 154°; C2-C3-N4-C5 -79°; N4-C5-C6-C7 -112°; C2 on C3 axial; N4 on C3 equatorial; S16 on C15 equatorial; N18 on C19 axial | 1.7 |
| 3 | O1-C2-C3-N4 133°; C2-C3-N4-C5 -55°; N4-C5-C6-C7 -80°; C2 on C3 axial; N4 on C3 equatorial; S16 on C15 equatorial; N18 on C19 axial | 4.5 |
| 4 | O1-C2-C3-N4 -138°; C2-C3-N4-C5 39°; N4-C5-C6-C7 -104°; C2 on C3 axial; N4 on C3 equatorial; S16 on C15 equatorial; N18 on C19 axial | 8.9 |
| 5 | O1-C2-C3-N4 149°; C2-C3-N4-C5 -28°; N4-C5-C6-C7 -50°; C2 on C3 axial; N4 on C3 equatorial; S16 on C15 equatorial; N18 on C19 axial | 11.4 |